Computed conformers (gas phase, atoms numbered as in the SMILES, hydrogens last, ±0.1 kcal/mol)

CC(=O)O[C@@H](Cc1ccncc1)c1ccco1:

{"conformer": "1", "shape": "C1-C2-O4-C5 180°; C2-O4-C5-C6 83°; O4-C5-C6-C7 -175°; C5-C6-C7-C8 86°; O4-C5-C13-C14 113°", "energy_above_the_lowest_kcal_per_mol": 0.00}
{"conformer": "2", "shape": "C1-C2-O4-C5 180°; C2-O4-C5-C6 152°; O4-C5-C6-C7 -63°; C5-C6-C7-C8 93°; O4-C5-C13-C14 100°", "energy_above_the_lowest_kcal_per_mol": 0.52}
{"conformer": "3", "shape": "C1-C2-O4-C5 179°; C2-O4-C5-C6 151°; O4-C5-C6-C7 -62°; C5-C6-C7-C8 103°; O4-C5-C13-C14 102°", "energy_above_the_lowest_kcal_per_mol": 0.56}
{"conformer": "4", "shape": "C1-C2-O4-C5 -179°; C2-O4-C5-C6 77°; O4-C5-C6-C7 54°; C5-C6-C7-C8 -97°; O4-C5-C13-C14 -4°", "energy_above_the_lowest_kcal_per_mol": 0.65}

C#C[C@@H]1CCCNCC1:

{"conformer": "1", "shape": "differs in other angles", "energy_above_the_lowest_kcal_per_mol": 0.00}
{"conformer": "2", "shape": "differs in other angles", "energy_above_the_lowest_kcal_per_mol": 0.76}
{"conformer": "3", "shape": "differs in other angles", "energy_above_the_lowest_kcal_per_mol": 1.46}
{"conformer": "4", "shape": "differs in other angles", "energy_above_the_lowest_kcal_per_mol": 2.54}
{"conformer": "5", "shape": "differs in other angles", "energy_above_the_lowest_kcal_per_mol": 2.75}

Cl[C@@H]1CCCC[C@@H]1Cc1ccccc1:

{"conformer": "1", "shape": "C6-C7-C8-C9 175°; C7-C8-C9-C10 103°; Cl1 on C2 axial; C8 on C7 equatorial", "energy_above_the_lowest_kcal_per_mol": 0.00}
{"conformer": "2", "shape": "C6-C7-C8-C9 63°; C7-C8-C9-C10 75°; Cl1 on C2 axial; C8 on C7 equatorial", "energy_above_the_lowest_kcal_per_mol": 0.99}
{"conformer": "3", "shape": "C6-C7-C8-C9 63°; C7-C8-C9-C10 70°; Cl1 on C2 equatorial; C8 on C7 axial", "energy_above_the_lowest_kcal_per_mol": 2.11}
{"conformer": "4", "shape": "C6-C7-C8-C9 110°; C7-C8-C9-C10 100°; Cl1 on C2 equatorial; C8 on C7 axial", "energy_above_the_lowest_kcal_per_mol": 4.50}

Cl[C@@H]1CCCC[C@H]1Cc1ccccc1:

{"conformer": "1", "shape": "C6-C7-C8-C9 63°; C7-C8-C9-C10 -91°; Cl1 on C2 equatorial; C8 on C7 equatorial", "energy_above_the_lowest_kcal_per_mol": 0.00}
{"conformer": "2", "shape": "C6-C7-C8-C9 -63°; C7-C8-C9-C10 -72°; Cl1 on C2 equatorial; C8 on C7 equatorial", "energy_above_the_lowest_kcal_per_mol": 0.28}
{"conformer": "3", "shape": "C6-C7-C8-C9 -138°; C7-C8-C9-C10 65°; Cl1 on C2 equatorial; C8 on C7 equatorial", "energy_above_the_lowest_kcal_per_mol": 3.43}
{"conformer": "4", "shape": "C6-C7-C8-C9 -67°; C7-C8-C9-C10 105°", "energy_above_the_lowest_kcal_per_mol": 5.76}

O=C(O)CNc1nnsn1:

{"conformer": "1", "shape": "O1-C2-O3-H11 -1°; O1-C2-C4-N5 -6°; C2-C4-N5-C6 170°; C4-N5-C6-N7 -170°", "energy_above_the_lowest_kcal_per_mol": 0.00}
{"conformer": "2", "shape": "O1-C2-O3-H11 0°; O1-C2-C4-N5 8°; C2-C4-N5-C6 68°; C4-N5-C6-N7 -164°", "energy_above_the_lowest_kcal_per_mol": 0.18}
{"conformer": "3", "shape": "O1-C2-O3-H11 0°; O1-C2-C4-N5 -6°; C2-C4-N5-C6 169°; C4-N5-C6-N7 13°", "energy_above_the_lowest_kcal_per_mol": 0.82}
{"conformer": "4", "shape": "O1-C2-O3-H11 1°; O1-C2-C4-N5 -167°; C2-C4-N5-C6 66°; C4-N5-C6-N7 -166°", "energy_above_the_lowest_kcal_per_mol": 1.41}
{"conformer": "5", "shape": "O1-C2-O3-H11 0°; O1-C2-C4-N5 165°; C2-C4-N5-C6 174°; C4-N5-C6-N7 -169°", "energy_above_the_lowest_kcal_per_mol": 2.34}

Cc1cc(O)cc2c1CCN(C(N)=O)CC2:

{"conformer": "1", "shape": "C3-C4-O5-H21 180°; C10-N11-C12-N13 24°; N11-C12-N13-H27 34°", "energy_above_the_lowest_kcal_per_mol": 0.00}
{"conformer": "2", "shape": "C3-C4-O5-H21 0°; C10-N11-C12-N13 -172°; N11-C12-N13-H27 -34°", "energy_above_the_lowest_kcal_per_mol": 0.00}
{"conformer": "3", "shape": "C3-C4-O5-H21 1°; C10-N11-C12-N13 24°; N11-C12-N13-H27 34°", "energy_above_the_lowest_kcal_per_mol": 0.09}
{"conformer": "4", "shape": "C3-C4-O5-H21 -179°; C10-N11-C12-N13 172°; N11-C12-N13-H27 34°", "energy_above_the_lowest_kcal_per_mol": 0.14}
{"conformer": "5", "shape": "C3-C4-O5-H21 -179°; C10-N11-C12-N13 -11°; N11-C12-N13-H27 171°", "energy_above_the_lowest_kcal_per_mol": 0.52}